Calculated forces (±0.009 eV/Å), one bond to hydrogen stretched or pressed. Atoms in the order of the SMILES, hydrogens last

molecule,bond,relaxed length (Å),length (Å),"force on H, away from its neighbour (eV/Å)",energy above the relaxed shape (eV)
CC(=O)OC[C@H](CO)c1ccc(F)cc1,C15–H28,1.081,1.296,-4.232,0.558
CC(=O)N/C=C/C=N\Cl,C5–H14,1.081,0.995,3.927,0.156